Relaxed molecules: computed positions (Å); atoms in no particular order

atom x y z
H1 1.379 -1.369 -0.777
C2 0.038 2.542 0.284
C3 0.978 -1.103 0.205
H4 -0.936 -1.033 1.161
F5 -0.461 2.393 1.574
O6 -1.870 0.649 -0.963
H7 -2.291 -2.021 -0.699
H8 -0.740 3.010 -0.317
H9 1.182 0.523 1.614
H10 -1.060 -3.157 -0.130
H11 0.909 3.193 0.346
C12 0.394 1.188 -0.274
C13 -0.841 0.300 -0.438
C14 -0.549 -1.075 0.136
C15 1.362 0.341 0.554
C16 -1.221 -2.200 -0.625
H17 0.791 1.342 -1.284
H18 -0.821 -2.268 -1.636
H19 2.405 0.567 0.345
H20 1.356 -1.826 0.925

Bonds of each atom but hydrogen, with their lengths:
C2: F5 1.391, H8 1.089, H11 1.089, C12 1.507
C3: H1 1.094, C14 1.529, C15 1.534, H20 1.088
F5: C2 1.391
O6: C13 1.207
C12: C2 1.507, C13 1.530, C15 1.530, H17 1.096
C13: O6 1.207, C12 1.530, C14 1.518
C14: C3 1.529, H4 1.096, C13 1.518, C16 1.515
C15: C3 1.534, H9 1.090, C12 1.530, H19 1.087
C16: H7 1.087, H10 1.089, C14 1.515, H18 1.089

Double bond: O6=C13

SMILES: C[C@H]1CC[C@H](CF)C1=O

Atoms in the order of the SMILES: C16, C14, C3, C15, C12, C2, F5, C13, O6


atom x y z
N1 -0.153 0.048 0.284
C2 -1.732 2.660 2.009
C3 -0.424 -2.772 -0.768
S4 -0.890 -4.082 -1.796
C5 1.606 -3.703 -1.451
H6 -2.162 -0.203 0.745
H7 0.580 -0.252 -0.342
C8 0.949 -2.703 -0.685
C9 -1.313 -0.699 0.293
H10 -2.444 -2.397 -0.070
C11 0.735 -4.525 -2.105
H12 -0.013 1.572 2.540
H13 2.679 -3.810 -1.506
C14 -0.265 1.484 0.359
C15 -0.657 1.922 1.742
H16 1.476 -2.002 -0.056
H17 0.957 -5.361 -2.745
H18 0.311 4.089 -0.320
C19 1.070 2.099 -0.067
H20 -2.393 2.992 1.218
O21 1.959 1.402 -0.502
C22 -1.459 -1.960 -0.158
C23 1.200 3.590 0.062
H24 1.286 3.854 1.116
H25 2.085 3.923 -0.471
H26 -1.982 2.948 3.019
H27 -1.009 1.884 -0.347

Bonds of each atom but hydrogen, with their lengths:
N1: H7 1.010, C9 1.380, C14 1.442
C2: C15 1.331, H20 1.083, H26 1.080
C3: S4 1.729, C8 1.377, C22 1.450
S4: C3 1.729, C11 1.712
C5: C8 1.421, C11 1.365, H13 1.080
C8: C3 1.377, C5 1.421, H16 1.079
C9: N1 1.380, H6 1.082, C22 1.347
C11: S4 1.712, C5 1.365, H17 1.076
C14: N1 1.442, C15 1.503, C19 1.530, H27 1.101
C15: C2 1.331, H12 1.084, C14 1.503
C19: C14 1.530, O21 1.211, C23 1.502
O21: C19 1.211
C22: C3 1.450, C9 1.347, H10 1.081
C23: H18 1.089, C19 1.502, H24 1.090, H25 1.085

Double bonds: C2=C15, C9=C22, C19=O21
Aromatic bonds: C3:S4, C3:C8, S4:C11, C5:C8, C5:C11

SMILES: C=C[C@H](N/C=C\c1cccs1)C(C)=O

Atoms in the order of the SMILES: C2, C15, C14, N1, C9, C22, C3, C8, C5, C11, S4, C19, C23, O21